# Vibrations, calculated (isolated molecules, harmonic)

## CC(=O)O[C@H]1CN1c1ccc(Cl)cc1, C10H10ClNO2

Vibrational wavenumbers, cm⁻¹: 44, 53, 72, 78, 94, 98, 175, 218, 275, 304, 366, 378, 413, 420, 489, 501, 533, 602, 625, 642, 690, 726, 789, 834, 845, 858, 916, 956, 959, 989, 1011, 1031, 1034, 1073, 1081, 1118, 1122, 1133, 1148, 1160, 1191, 1251, 1272, 1302, 1325, 1336, 1406, 1433, 1438, 1481, 1487, 1508, 1531, 1623, 1646, 1810, 3068, 3124, 3144, 3179, 3184, 3189, 3199, 3212, 3214, 3229
Zero-point energy: 482.3 kJ/mol
Entropy at 298.15 K (vibrations below 60 cm^-1 counted as 60): 483.6 J/(mol K)
Rotational constants (GHz): 1.655, 0.263, 0.232

## C=CC(F)(F)[C@H]1CCSc2c1ccc(Cl)c2OC(F)(F)F, C13H10ClF5OS

Vibrational wavenumbers, cm⁻¹: 10, 28, 38, 50, 76, 86, 92, 134, 142, 187, 208, 216, 240, 278, 294, 306, 314, 324, 342, 389, 403, 427, 460, 470, 515, 529, 539, 555, 570, 607, 620, 631, 667, 688, 703, 731, 754, 772, 791, 819, 832, 879, 921, 953, 969, 976, 995, 1014, 1024, 1053, 1090, 1109, 1130, 1159, 1180, 1200, 1205, 1226, 1238, 1244, 1254, 1261, 1290, 1314, 1322, 1337, 1354, 1373, 1397, 1430, 1460, 1487, 1494, 1501, 1599, 1630, 1698, 3051, 3061, 3078, 3107, 3140, 3163, 3191, 3195, 3221, 3258
Zero-point energy: 556.7 kJ/mol
Entropy at 298.15 K (vibrations below 60 cm^-1 counted as 60): 591.8 J/(mol K)
Rotational constants (GHz): 0.438, 0.189, 0.161

## C1C[C@H]2CN[C@@H](C[C@H]3CN3)C[C@@H]2S1, C10H18N2S

Vibrational wavenumbers, cm⁻¹: 34, 70, 96, 115, 164, 188, 248, 267, 324, 355, 370, 396, 424, 476, 488, 537, 572, 643, 698, 767, 790, 828, 838, 855, 874, 875, 900, 945, 959, 969, 982, 990, 1022, 1025, 1048, 1077, 1092, 1120, 1123, 1128, 1145, 1165, 1180, 1186, 1197, 1228, 1243, 1251, 1262, 1285, 1290, 1290, 1297, 1315, 1331, 1343, 1366, 1384, 1395, 1407, 1418, 1446, 1482, 1491, 1491, 1506, 1513, 1516, 1526, 2926, 3017, 3025, 3030, 3039, 3042, 3051, 3069, 3071, 3074, 3090, 3095, 3126, 3130, 3136, 3224, 3525, 3527
Zero-point energy: 728.6 kJ/mol
Entropy at 298.15 K (vibrations below 60 cm^-1 counted as 60): 454.7 J/(mol K)
Rotational constants (GHz): 1.834, 0.366, 0.331

## Nc1ccc(COCCF)cc1, C9H12FNO

Vibrational wavenumbers, cm⁻¹: 25, 37, 52, 114, 149, 205, 271, 278, 316, 327, 396, 413, 416, 493, 524, 596, 634, 651, 724, 790, 832, 835, 860, 867, 912, 951, 976, 1013, 1034, 1060, 1098, 1107, 1142, 1145, 1164, 1196, 1242, 1262, 1288, 1305, 1313, 1344, 1356, 1393, 1413, 1451, 1472, 1499, 1504, 1507, 1560, 1635, 1657, 1675, 2991, 3001, 3033, 3064, 3095, 3122, 3165, 3169, 3182, 3187, 3569, 3671
Zero-point energy: 524.7 kJ/mol
Entropy at 298.15 K (vibrations below 60 cm^-1 counted as 60): 449.2 J/(mol K)
Rotational constants (GHz): 2.365, 0.378, 0.368